# Computed geometry (isolated molecules, Å, at the energy minimum)

21
C7H6F3N3OS
C -0.673 2.362 0.264
C 0.815 -0.772 -0.839
C -0.331 0.882 0.200
H 2.731 0.915 -2.260
C -0.565 -1.204 1.019
H -1.838 1.954 1.895
F -0.872 -1.710 3.289
N -0.889 0.092 1.106
O -0.230 3.154 -0.538
F -0.843 -3.364 1.909
N -1.497 2.675 1.287
H -1.782 3.630 1.395
F -2.540 -2.039 1.970
C 2.251 0.211 -2.931
C -1.212 -2.090 2.059
H 0.531 -2.758 0.016
H 1.333 0.643 -3.316
N 0.507 0.517 -0.772
S 1.901 -1.332 -2.075
C 0.285 -1.709 0.068
H 2.919 -0.056 -3.746

Structure: CSc1cc(C(F)(F)F)nc(C(N)=O)n1